Conformers (computed, gas phase, atoms numbered as in the SMILES, hydrogens last, machine-learned potential, ±0.1 kcal/mol)

CO[C@@H](O)/C=C\C(=O)SC:

{"conformer": "1", "shape": "C1-O2-C3-O4 66°; O2-C3-O4-H15 -167°; O2-C3-C5-C6 170°; C5-C6-C7-O8 12°; C6-C7-S9-C10 -180°; hydrogen bond O4-H···O8 2.02 Å", "relative_energy_kcal_per_mol": 0.00}
{"conformer": "2", "shape": "C1-O2-C3-O4 64°; O2-C3-O4-H15 66°; O2-C3-C5-C6 -76°; C5-C6-C7-O8 -14°; C6-C7-S9-C10 -180°; hydrogen bond O4-H···O8 1.77 Å", "relative_energy_kcal_per_mol": 0.48}
{"conformer": "3", "shape": "C1-O2-C3-O4 64°; O2-C3-O4-H15 67°; O2-C3-C5-C6 -79°; C5-C6-C7-O8 -10°; C6-C7-S9-C10 -179°; hydrogen bond O4-H···O8 1.77 Å", "relative_energy_kcal_per_mol": 0.49}
{"conformer": "4", "shape": "C1-O2-C3-O4 72°; O2-C3-O4-H15 58°; O2-C3-C5-C6 117°; C5-C6-C7-O8 -8°; C6-C7-S9-C10 180°", "relative_energy_kcal_per_mol": 1.98}

CO[C@@H](O)/C=C/C(=O)c1ccccc1:

{"conformer": "1", "shape": "C1-O2-C3-O4 66°; O2-C3-O4-H19 70°; O2-C3-C5-C6 1°; C5-C6-C7-O8 11°; C6-C7-C9-C10 15°", "relative_energy_kcal_per_mol": 0.00}
{"conformer": "2", "shape": "C1-O2-C3-O4 66°; O2-C3-O4-H19 62°; O2-C3-C5-C6 -140°; C5-C6-C7-O8 13°; C6-C7-C9-C10 14°", "relative_energy_kcal_per_mol": 0.51}
{"conformer": "3", "shape": "C1-O2-C3-O4 -67°; O2-C3-O4-H19 -61°; O2-C3-C5-C6 -131°; C5-C6-C7-O8 -7°; C6-C7-C9-C10 166°", "relative_energy_kcal_per_mol": 0.88}
{"conformer": "4", "shape": "C1-O2-C3-O4 66°; O2-C3-O4-H19 64°; O2-C3-C5-C6 -139°; C5-C6-C7-O8 153°; C6-C7-C9-C10 149°", "relative_energy_kcal_per_mol": 0.95}
{"conformer": "5", "shape": "C1-O2-C3-O4 69°; O2-C3-O4-H19 64°; O2-C3-C5-C6 5°; C5-C6-C7-O8 -151°; C6-C7-C9-C10 35°", "relative_energy_kcal_per_mol": 1.24}

COCC(=O)/C=C/[C@@H](O)C(=O)O:

{"conformer": "1", "shape": "C1-O2-C3-C4 72°; O2-C3-C4-O5 -152°; C3-C4-C6-C7 -179°; C6-C7-C8-O9 -3°; C7-C8-O9-H21 115°; hydrogen bond O9-H···O11 2.07 Å", "relative_energy_kcal_per_mol": 0.00}
{"conformer": "2", "shape": "C1-O2-C3-C4 -74°; O2-C3-C4-O5 0°; C3-C4-C6-C7 -180°; C6-C7-C8-O9 -3°; C7-C8-O9-H21 120°; hydrogen bond O9-H···O11 2.06 Å", "relative_energy_kcal_per_mol": 0.37}
{"conformer": "3", "shape": "C1-O2-C3-C4 75°; O2-C3-C4-O5 -3°; C3-C4-C6-C7 -179°; C6-C7-C8-O9 -2°; C7-C8-O9-H21 120°; hydrogen bond O9-H···O11 2.05 Å", "relative_energy_kcal_per_mol": 0.40}
{"conformer": "4", "shape": "C1-O2-C3-C4 -72°; O2-C3-C4-O5 152°; C3-C4-C6-C7 174°; C6-C7-C8-O9 125°; C7-C8-O9-H21 117°; hydrogen bond O9-H···O11 2.05 Å", "relative_energy_kcal_per_mol": 1.39}
{"conformer": "5", "shape": "C1-O2-C3-C4 -178°; O2-C3-C4-O5 -173°; C3-C4-C6-C7 175°; C6-C7-C8-O9 127°; C7-C8-O9-H21 116°; hydrogen bond O9-H···O11 2.05 Å", "relative_energy_kcal_per_mol": 1.39}

COCC(=O)/C=C\[C@@H](O)C(=O)OC:

{"conformer": "1", "shape": "C1-O2-C3-C4 -71°; O2-C3-C4-O5 148°; C3-C4-C6-C7 -174°; C6-C7-C8-O9 145°; C7-C8-O9-H22 127°; hydrogen bond O9-H···O11 2.02 Å", "relative_energy_kcal_per_mol": 0.00}
{"conformer": "2", "shape": "C1-O2-C3-C4 180°; O2-C3-C4-O5 -179°; C3-C4-C6-C7 176°; C6-C7-C8-O9 -37°; C7-C8-O9-H22 64°; hydrogen bond O9-H···O5 1.82 Å", "relative_energy_kcal_per_mol": 1.51}
{"conformer": "3", "shape": "C1-O2-C3-C4 -73°; O2-C3-C4-O5 153°; C3-C4-C6-C7 -166°; C6-C7-C8-O9 -65°; C7-C8-O9-H22 73°; hydrogen bond O9-H···O5 1.96 Å", "relative_energy_kcal_per_mol": 1.72}
{"conformer": "4", "shape": "C1-O2-C3-C4 -75°; O2-C3-C4-O5 -1°; C3-C4-C6-C7 -157°; C6-C7-C8-O9 -71°; C7-C8-O9-H22 71°; hydrogen bond O9-H···O5 1.99 Å", "relative_energy_kcal_per_mol": 1.78}
{"conformer": "5", "shape": "C1-O2-C3-C4 74°; O2-C3-C4-O5 1°; C3-C4-C6-C7 175°; C6-C7-C8-O9 174°; C7-C8-O9-H22 -179°", "relative_energy_kcal_per_mol": 2.06}

COCC(=O)/C=C\[C@@H](O)C(C)=O:

{"conformer": "1", "shape": "C1-O2-C3-C4 179°; O2-C3-C4-O5 170°; C3-C4-C6-C7 -160°; C6-C7-C8-O9 139°; C7-C8-O9-H21 121°; hydrogen bond O9-H···O12 1.95 Å", "relative_energy_kcal_per_mol": 0.00}
{"conformer": "2", "shape": "C1-O2-C3-C4 179°; O2-C3-C4-O5 179°; C3-C4-C6-C7 -162°; C6-C7-C8-O9 141°; C7-C8-O9-H21 121°; hydrogen bond O9-H···O12 1.94 Å", "relative_energy_kcal_per_mol": 0.01}
{"conformer": "3", "shape": "C1-O2-C3-C4 -75°; O2-C3-C4-O5 1°; C3-C4-C6-C7 -163°; C6-C7-C8-O9 141°; C7-C8-O9-H21 120°; hydrogen bond O9-H···O12 1.94 Å", "relative_energy_kcal_per_mol": 0.63}
{"conformer": "4", "shape": "C1-O2-C3-C4 73°; O2-C3-C4-O5 -153°; C3-C4-C6-C7 -156°; C6-C7-C8-O9 -71°; C7-C8-O9-H21 63°; hydrogen bond O9-H···O5 1.93 Å", "relative_energy_kcal_per_mol": 1.54}

COCC(=O)/C=C/[C@@H](O)C1CCC1:

{"conformer": "1", "shape": "C1-O2-C3-C4 -178°; O2-C3-C4-O5 -168°; C3-C4-C6-C7 177°; C6-C7-C8-O9 -10°; C7-C8-O9-H22 -57°", "relative_energy_kcal_per_mol": 0.00}
{"conformer": "2", "shape": "C1-O2-C3-C4 71°; O2-C3-C4-O5 -149°; C3-C4-C6-C7 -180°; C6-C7-C8-O9 -7°; C7-C8-O9-H22 -62°", "relative_energy_kcal_per_mol": 0.36}
{"conformer": "3", "shape": "C1-O2-C3-C4 74°; O2-C3-C4-O5 -3°; C3-C4-C6-C7 178°; C6-C7-C8-O9 -4°; C7-C8-O9-H22 175°", "relative_energy_kcal_per_mol": 0.41}
{"conformer": "4", "shape": "C1-O2-C3-C4 179°; O2-C3-C4-O5 173°; C3-C4-C6-C7 -179°; C6-C7-C8-O9 125°; C7-C8-O9-H22 -57°", "relative_energy_kcal_per_mol": 0.54}
{"conformer": "5", "shape": "C1-O2-C3-C4 -66°; O2-C3-C4-O5 134°; C3-C4-C6-C7 -4°; C6-C7-C8-O9 -4°; C7-C8-O9-H22 174°", "relative_energy_kcal_per_mol": 0.58}